Geometry, computed (gas phase, Å, at the energy minimum):

C#C[C@H]1NCC[C@@H]1C=O, C7H9NO:

18
C#C[C@H]1NCC[C@@H]1C=O
H -1.0209 1.4993 -0.1396
O -3.1753 0.5948 0.8556
C 0.4903 0.3372 -1.8510
N 0.5729 -1.3397 -0.0606
H 1.7092 1.5023 -3.3677
C -0.8577 0.4927 0.2350
H -2.1603 -1.1424 0.9417
C -0.2619 -0.4352 -0.8500
H -0.2688 0.0054 2.2783
C -2.1727 -0.0603 0.7102
H -1.0400 -1.0049 -1.3615
H 2.0671 0.1249 0.3660
C 0.1820 0.4401 1.3860
H 1.1961 -1.8743 -0.6518
H 1.7618 -1.0594 1.6524
H 0.5385 1.4335 1.6437
C 1.2952 -0.4697 0.8669
C 1.1444 0.9556 -2.6537

Rotational constants (GHz): 2.486, 1.267, 1.008

C#C[C@H]1NCC[C@@H]1F, C6H8FN:

16
C#C[C@H]1NCC[C@@H]1F
C -0.8419 0.5675 0.3820
F -1.2842 -1.6158 1.1408
C 0.7135 -1.1977 -0.0756
C 0.2021 -0.5327 -1.3795
H -0.0324 -1.2513 -2.1601
H 1.7314 -0.8900 0.1548
H 0.2038 -0.5562 1.9801
N -1.0068 0.2353 -1.0351
H 0.6831 -2.2840 -0.1101
H -1.8037 0.8042 0.8337
C 0.0835 1.6908 0.5570
H 0.9508 0.1550 -1.7681
C 0.8822 2.5777 0.7214
H -1.8092 -0.3793 -1.0971
C -0.2403 -0.7001 0.9983
H 1.5681 3.3765 0.8574

Rotational constants (GHz): 3.206, 1.745, 1.521